Calculated bond dissociation enthalpies (gas phase, 298.15 K, ±0.02 eV)

CC(O)[N+](=O)[O-]:

bond	radicals formed	bond dissociation enthalpy (eV)
C-N	C[CH]O + O=[N+][O-]	2.672
C-C	[CH3] + O=[N+]([O-])[CH]O	3.498
C-H	C[C](O)[N+](=O)[O-] + [H]	3.661
C-O	C[CH][N+](=O)[O-] + [OH]	4.116
C-H	[CH2]C(O)[N+](=O)[O-] + [H]	4.496
O-H	CC([O])[N+](=O)[O-] + [H]	4.717

Nc1ccc(COS(=O)(=O)O)cc1:

bond	radicals formed	bond dissociation enthalpy (eV)
C-O	[CH2]c1ccc(N)cc1 + [O]S(=O)(=O)O	3.434
O-S	Nc1ccc(C[O])cc1 + O=[S](=O)O	3.771
C-H	Nc1ccc([CH]OS(=O)(=O)O)cc1 + [H]	3.892
N-H	[NH]c1ccc(COS(=O)(=O)O)cc1 + [H]	4.048
O-S	Nc1ccc(CO[S](=O)=O)cc1 + [OH]	4.058
C-N	[NH2] + O=S(=O)(O)OCc1cc[c]cc1	4.594
C-C	Nc1cc[c]cc1 + [CH2]OS(=O)(=O)O	4.663
O-H	Nc1ccc(COS([O])(=O)=O)cc1 + [H]	4.789
C-H	Nc1c[c]c(COS(=O)(=O)O)cc1 + [H]	4.916
C-H	Nc1[c]cc(COS(=O)(=O)O)cc1 + [H]	4.929